**Enthalpies of homolysis of C=CCOC(C=C)Oc1ccccc1, computed (gas phase, 298.15 K, from a machine-learned potential, ±2 kJ/mol)**

bond,radicals formed,enthalpy of homolysis (kJ/mol)
C-H,C=CCOC(C=C)Oc1cc[c]cc1 + hydrogen atom ([H]),475.2
C-H,C=CCOC(C=C)Oc1[c]cccc1 + hydrogen atom ([H]),473.6
C-H,C=CCOC(C=C)Oc1c[c]ccc1 + hydrogen atom ([H]),470.5
C-H,[CH]=CC(OCC=C)Oc1ccccc1 + hydrogen atom ([H]),468.1
C-H,[CH]=CCOC(C=C)Oc1ccccc1 + hydrogen atom ([H]),467.3
C-H,C=[C]C(OCC=C)Oc1ccccc1 + hydrogen atom ([H]),462.8
C-H,C=[C]COC(C=C)Oc1ccccc1 + hydrogen atom ([H]),457.9
C-O,C=CCOC([O])C=C + phenyl radical ([c]1ccccc1),421.2
C-C,C=CCO[CH]Oc1ccccc1 + vinyl radical ([CH]=C),414.4
C-C,vinyl radical ([CH]=C) + [CH2]OC(C=C)Oc1ccccc1,410.0
C-H,C=CCO[C](C=C)Oc1ccccc1 + hydrogen atom ([H]),351.1
C-H,C=C[CH]OC(C=C)Oc1ccccc1 + hydrogen atom ([H]),339.9
C-O,C=CC[O] + C=C[CH]Oc1ccccc1,313.4
C-O,allyl radical ([CH2]C=C) + C=CC([O])Oc1ccccc1,299.3
C-O,C=C[CH]OCC=C + phenoxy radical ([O]c1ccccc1),227.1